Enthalpies of homolysis (calculated, isolated molecules, 298.15 K, from a machine-learned potential, ±0.02 eV)

NCc1nc2ccc(CO)cc2[nH]1:

| bond | radicals formed | enthalpy of homolysis (eV) |
| --- | --- | --- |
| C-N | [NH2] (amino radical) + [CH2]c1nc2ccc(CO)cc2[nH]1 | 3.277 |
| C-O | [CH2]c1ccc2nc(CN)[nH]c2c1 + [OH] (hydroxyl radical) | 3.519 |
| C-H | NCc1nc2ccc([CH]O)cc2[nH]1 + [H] (hydrogen atom) | 3.608 |
| C-H | N[CH]c1nc2ccc(CO)cc2[nH]1 + [H] (hydrogen atom) | 3.633 |
| C-C | NCc1nc2cc[c]cc2[nH]1 + [CH2]O | 4.319 |
| N-H | NCC1=Nc2ccc(CO)cc2[N]1 + [H] (hydrogen atom) | 4.325 |
| N-H | [NH]Cc1nc2ccc(CO)cc2[nH]1 + [H] (hydrogen atom) | 4.336 |
| C-C | [CH2]N + OCc1ccc2n[c][nH]c2c1 | 4.483 |
| O-H | NCc1nc2ccc(C[O])cc2[nH]1 + [H] (hydrogen atom) | 4.541 |
| C-H | NCc1nc2c[c]c(CO)cc2[nH]1 + [H] (hydrogen atom) | 4.899 |
| C-H | NCc1nc2ccc(CO)[c]c2[nH]1 + [H] (hydrogen atom) | 4.922 |
| C-H | NCc1nc2[c]cc(CO)cc2[nH]1 + [H] (hydrogen atom) | 4.958 |

C=CC(OC(=O)CCO)c1ccccc1:

| bond | radicals formed | enthalpy of homolysis (eV) |
| --- | --- | --- |
| C-O | C=C[CH]c1ccccc1 + [O]C(=O)CCO | 3.005 |
| C-H | C=C[C](OC(=O)CCO)c1ccccc1 + [H] (hydrogen atom) | 3.451 |
| C-C | [CH2]C(=O)OC(C=C)c1ccccc1 + [CH2]O | 3.715 |
| C-C | C=C[CH]OC(=O)CCO + [c]1ccccc1 (phenyl radical) | 3.770 |
| C-C | [CH]=C (vinyl radical) + O=C(CCO)O[CH]c1ccccc1 | 3.799 |
| C-H | C=CC(OC(=O)C[CH]O)c1ccccc1 + [H] (hydrogen atom) | 4.139 |
| C-C | C=CC(O[C]=O)c1ccccc1 + [CH2]CO | 4.154 |
| C-H | C=CC(OC(=O)[CH]CO)c1ccccc1 + [H] (hydrogen atom) | 4.177 |
| C-O | [CH2]CC(=O)OC(C=C)c1ccccc1 + [OH] (hydroxyl radical) | 4.182 |
| C-O | C=CC([O])c1ccccc1 + O=[C]CCO | 4.430 |
| O-H | C=CC(OC(=O)CC[O])c1ccccc1 + [H] (hydrogen atom) | 4.669 |
| C-H | C=[C]C(OC(=O)CCO)c1ccccc1 + [H] (hydrogen atom) | 4.746 |
| C-H | [CH]=CC(OC(=O)CCO)c1ccccc1 + [H] (hydrogen atom) | 4.860 |
| C-H | C=CC(OC(=O)CCO)c1cc[c]cc1 + [H] (hydrogen atom) | 4.893 |
| C-H | C=CC(OC(=O)CCO)c1c[c]ccc1 + [H] (hydrogen atom) | 4.893 |
| C-H | C=CC(OC(=O)CCO)c1[c]cccc1 + [H] (hydrogen atom) | 4.921 |

CC(C)(C)NC(N)=O:

| bond | radicals formed | enthalpy of homolysis (eV) |
| --- | --- | --- |
| C-C | [CH3] (methyl radical) + C[C](C)NC(N)=O | 3.663 |
| C-N | C[C](C)C (tert-butyl radical) + [NH]C(N)=O | 3.908 |
| C-N | CC(C)(C)[NH] + N[C]=O | 4.055 |
| C-N | CC(C)(C)N[C]=O + [NH2] (amino radical) | 4.129 |
| C-H | [CH2]C(C)(C)NC(N)=O + [H] (hydrogen atom) | 4.468 |
| N-H | CC(C)(C)[N]C(N)=O + [H] (hydrogen atom) | 4.495 |
| N-H | CC(C)(C)NC([NH])=O + [H] (hydrogen atom) | 4.632 |

C[Si](C)(C)c1cc(F)c(CC(=O)c2onc3ncccc23)cn1:

| bond | radicals formed | enthalpy of homolysis (eV) |
| --- | --- | --- |
| C-C | [CH2]c1cnc([Si](C)(C)C)cc1F + O=[C]c1onc2ncccc12 | 3.286 |
| C-H | C[Si](C)(C)c1cc(F)c([CH]C(=O)c2onc3ncccc23)cn1 + [H] (hydrogen atom) | 3.633 |
| C-Si | [CH3] (methyl radical) + C[Si](C)c1cc(F)c(CC(=O)c2onc3ncccc23)cn1 | 3.983 |
| C-Si | C[Si](C)C + O=C(Cc1cn[c]cc1F)c1onc2ncccc12 | 4.271 |
| C-C | C[Si](C)(C)c1cc(F)[c]cn1 + [CH2]C(=O)c1onc2ncccc12 | 4.293 |
| C-H | [CH2][Si](C)(C)c1cc(F)c(CC(=O)c2onc3ncccc23)cn1 + [H] (hydrogen atom) | 4.387 |
| C-C | C[Si](C)(C)c1cc(F)c(C[C]=O)cn1 + [c]1onc2ncccc12 | 4.553 |
| C-H | C[Si](C)(C)c1cc(F)c(CC(=O)c2onc3n[c]ccc23)cn1 + [H] (hydrogen atom) | 4.619 |
| C-H | C[Si](C)(C)c1cc(F)c(CC(=O)c2onc3ncccc23)[c]n1 + [H] (hydrogen atom) | 4.634 |
| C-H | C[Si](C)(C)c1cc(F)c(CC(=O)c2onc3nc[c]cc23)cn1 + [H] (hydrogen atom) | 4.954 |
| C-H | C[Si](C)(C)c1cc(F)c(CC(=O)c2onc3ncc[c]c23)cn1 + [H] (hydrogen atom) | 4.956 |
| C-H | C[Si](C)(C)c1[c]c(F)c(CC(=O)c2onc3ncccc23)cn1 + [H] (hydrogen atom) | 4.958 |
| C-F | C[Si](C)(C)c1c[c]c(CC(=O)c2onc3ncccc23)cn1 + [F] (fluorine atom) | 5.482 |

CCCC=CCCc1ccccc1:

| bond | radicals formed | enthalpy of homolysis (eV) |
| --- | --- | --- |
| C-C | [CH2]C=CCCC + [CH2]c1ccccc1 (benzyl radical) | 2.765 |
| C-C | [CH2]C (ethyl radical) + [CH2]C=CCCc1ccccc1 | 3.256 |
| C-H | CC[CH]C=CCCc1ccccc1 + [H] (hydrogen atom) | 3.736 |
| C-H | CCCC=C[CH]Cc1ccccc1 + [H] (hydrogen atom) | 3.739 |
| C-H | CCCC=CC[CH]c1ccccc1 + [H] (hydrogen atom) | 3.869 |
| C-C | [CH3] (methyl radical) + [CH2]CC=CCCc1ccccc1 | 3.906 |
| C-H | C[CH]CC=CCCc1ccccc1 + [H] (hydrogen atom) | 4.283 |
| C-H | [CH2]CCC=CCCc1ccccc1 + [H] (hydrogen atom) | 4.396 |
| C-C | [CH2]CC + [CH]=CCCc1ccccc1 | 4.411 |
| C-C | [CH]=CCCC + [CH2]Cc1ccccc1 | 4.437 |
| C-C | [CH2]CC=CCCC + [c]1ccccc1 (phenyl radical) | 4.507 |
| C-H | CCC[C]=CCCc1ccccc1 + [H] (hydrogen atom) | 4.674 |
| C-H | CCCC=[C]CCc1ccccc1 + [H] (hydrogen atom) | 4.709 |
| C-H | CCCC=CCCc1c[c]ccc1 + [H] (hydrogen atom) | 4.877 |
| C-H | CCCC=CCCc1[c]cccc1 + [H] (hydrogen atom) | 4.880 |
| C-H | CCCC=CCCc1cc[c]cc1 + [H] (hydrogen atom) | 4.895 |

COC(=O)CC(O)C(=O)NCCO:

| bond | radicals formed | enthalpy of homolysis (eV) |
| --- | --- | --- |
| C-C | [CH2]C(=O)OC + O=C([CH]O)NCCO | 3.334 |
| C-C | [CH2]NC(=O)C(O)CC(=O)OC + [CH2]O | 3.580 |
| C-H | COC(=O)C[C](O)C(=O)NCCO + [H] (hydrogen atom) | 3.751 |
| C-C | COC(=O)C[CH]O + O=[C]NCCO | 3.800 |
| C-O | [CH3] (methyl radical) + [O]C(=O)CC(O)C(=O)NCCO | 3.929 |
| C-H | COC(=O)CC(O)C(=O)NC[CH]O + [H] (hydrogen atom) | 4.020 |
| C-H | COC(=O)CC(O)C(=O)N[CH]CO + [H] (hydrogen atom) | 4.065 |
| C-O | COC(=O)C[CH]C(=O)NCCO + [OH] (hydroxyl radical) | 4.142 |
| C-H | COC(=O)[CH]C(O)C(=O)NCCO + [H] (hydrogen atom) | 4.160 |
| C-O | [CH2]CNC(=O)C(O)CC(=O)OC + [OH] (hydroxyl radical) | 4.222 |
| C-C | CO[C]=O + [CH2]C(O)C(=O)NCCO | 4.253 |
| C-H | [CH2]OC(=O)CC(O)C(=O)NCCO + [H] (hydrogen atom) | 4.336 |
| C-N | COC(=O)CC(O)[C]=O + [NH]CCO | 4.420 |
| C-O | C[O] (methoxy radical) + O=[C]CC(O)C(=O)NCCO | 4.443 |
| C-N | COC(=O)CC(O)C([NH])=O + [CH2]CO | 4.461 |
| O-H | COC(=O)CC(O)C(=O)NCC[O] + [H] (hydrogen atom) | 4.612 |
| O-H | COC(=O)CC([O])C(=O)NCCO + [H] (hydrogen atom) | 4.749 |
| N-H | COC(=O)CC(O)C(=O)[N]CCO + [H] (hydrogen atom) | 4.842 |